Calculated heats of reaction (gas phase, 298.15 K, machine-learned potential, ±0.8 kcal/mol):

reaction	reaction enthalpy (kcal/mol)	Gibbs energy of reaction (kcal/mol)
N#Cc1cccc(C(=O)OCN)c1 + ClCl (chlorine) -> N#Cc1cccc(C(=O)OCN)c1Cl + Cl (hydrogen chloride)	-23.0	-21.9
N#Cc1cccc(C(=O)OCN)c1 + ClCl (chlorine) -> N#Cc1ccc(Cl)c(C(=O)OCN)c1 + Cl (hydrogen chloride)	-23.3	-22.7
N#Cc1cccc(C(=O)OCN)c1 + ClCl (chlorine) -> N#Cc1cccc(C(=O)OC(N)Cl)c1 + Cl (hydrogen chloride)	-29.6	-28.6
N#Cc1cccc(C(=O)OCN)c1 + O[N+](=O)[O-] (nitric acid) -> N#Cc1cccc(C(=O)OCN)c1[N+](=O)[O-] + O (water)	-19.1	-17.7
CSc1cccc2cc(C3CC3)[nH]c12 + ClCl (chlorine) -> CSc1cccc2c(Cl)c(C3CC3)[nH]c12 + Cl (hydrogen chloride)	-28.0	-27.6
CSc1cccc2cc(C3CC3)[nH]c12 + O[N+](=O)[O-] (nitric acid) -> CSc1ccc([N+](=O)[O-])c2cc(C3CC3)[nH]c12 + O (water)	-31.3	-29.8
CSc1cccc2cc(C3CC3)[nH]c12 + ClCl (chlorine) -> CSc1cccc2cc(C3CC3Cl)[nH]c12 + Cl (hydrogen chloride)	-28.2	-27.5
CSc1cccc2cc(C3CC3)[nH]c12 + O[N+](=O)[O-] (nitric acid) -> CSc1c([N+](=O)[O-])ccc2cc(C3CC3)[nH]c12 + O (water)	-28.1	-26.2
COc1cc(-c2ccccc2)c(SC)o1 + ClCl (chlorine) -> COc1cc(-c2ccccc2Cl)c(SC)o1 + Cl (hydrogen chloride)	-28.4	-27.7
COc1cc(-c2ccccc2)c(SC)o1 + ClCl (chlorine) -> COc1cc(-c2ccccc2)c(SCCl)o1 + Cl (hydrogen chloride)	-26.4	-25.2
COc1cc(-c2ccccc2)c(SC)o1 + OO (hydrogen peroxide) -> COc1cc(-c2ccccc2)c(S(C)=O)o1 + O (water)	-47.9	-46.1
COc1cc(-c2ccccc2)c(SC)o1 + O[N+](=O)[O-] (nitric acid) -> COc1cc(-c2cccc([N+](=O)[O-])c2)c(SC)o1 + O (water)	-31.1	-29.4
C[Si](C)(C)C1C=CCCC1[N+](=O)[O-] + [H][H] (hydrogen) -> C[Si](C)(C)C1CCCCC1[N+](=O)[O-]	-27.8	-18.4
C[Si](C)(C)C1C=CCCC1[N+](=O)[O-] + 3 [H][H] (hydrogen) -> C[Si](C)(C)C1C=CCCC1N + 2 O (water)	-101.7	-98.3
C[Si](C)(C)C1C=CCCC1[N+](=O)[O-] + Cl (hydrogen chloride) -> C[Si](C)(C)C1C(Cl)CCCC1[N+](=O)[O-]	-15.1	-3.3
C[Si](C)(C)C1C=CCCC1[N+](=O)[O-] + Br (hydrogen bromide) -> C[Si](C)(C)C1CC(Br)CCC1[N+](=O)[O-]	-16.9	-5.3